Calculated enthalpies of homolysis (gas phase, 298.15 K, ±2 kJ/mol):

N#CC=C=CCC1CC1

| bond | radicals formed | enthalpy of homolysis (kJ/mol) |
| --- | --- | --- |
| C-C | [C]#N + [CH]=C=CCC1CC1 | 457.8 |
| C-H | N#CC=C=CCC1[CH]C1 + [H] | 456.3 |
| C-H | N#CC=C=CC[C]1CC1 + [H] | 447.4 |
| C-C | [CH2]C=C=CC#N + [CH]1CC1 | 363.4 |
| C-H | N#C[C]=C=CCC1CC1 + [H] | 362.8 |
| C-H | N#CC=C=C[CH]C1CC1 + [H] | 356.2 |
| C-H | N#CC=C=[C]CC1CC1 + [H] | 355.3 |
| C-C | [CH]=C=CC#N + [CH2]C1CC1 | 314.7 |

COc1cc(S)n[nH]1

| bond | radicals formed | enthalpy of homolysis (kJ/mol) |
| --- | --- | --- |
| C-H | COc1[c]c(S)n[nH]1 + [H] | 508.2 |
| C-O | C[O] + Sc1c[c][nH]n1 | 450.0 |
| C-H | [CH2]Oc1cc(S)n[nH]1 + [H] | 415.0 |
| C-S | COc1c[c]n[nH]1 + [SH] | 383.7 |
| N-H | COC1=CC(S)=N[N]1 + [H] | 380.8 |
| S-H | COc1cc([S])n[nH]1 + [H] | 335.5 |
| C-O | [CH3] + [O]c1cc(S)n[nH]1 | 230.2 |